Proton affinities (calculated, isolated molecules, 298.15 K, ±2 kJ/mol)

**C#Cc1ccc(C=O)cc1C=O**

ion formed: atom, proton affinity (kJ/mol)
C#Cc1ccc(C=O)cc1C=[OH+]: O, 833
C#Cc1ccc(C=[OH+])cc1C=O: O, 820

**C1CC2OCSCC2CS1**

C1OC2CC[SH+]CC2CS1: S, 881
C1CC2OC[SH+]CC2CS1: S, 857
C1CC2[OH+]CSCC2CS1: O, 837

**CC(C)CCCCN(C)C**

CC(C)CCCC[NH+](C)C: N, 973

**C[N+]([O-])=CP(C)C**

C[N+]([O-])=C[PH+](C)C: P, 951

**CS(=O)(=O)c1cnc(-c2ccccc2)cn1**

CS(=O)(=O)c1c[nH+]c(-c2ccccc2)cn1: N, 886
CS(=O)(=O)c1cnc(-c2ccccc2)c[nH+]1: N, 883
CS(=O)(=[OH+])c1cnc(-c2ccccc2)cn1: O, 834

**CC(=O)C(N)C(=O)NCCN**

CC(=O)C([NH3+])C(=O)NCCN: N, 948
CC(=O)C(N)C(=[OH+])NCCN: O, 935

**CCCC(C)OOC**

CCCC(C)[OH+]OC: O, 802
CCCC(C)O[OH+]C: O, 779

**O=C(O)c1cnoc1C(=O)Nc1ccno1**

O=C(O)c1cnoc1C(=O)Nc1cc[nH+]o1: N, 883
O=C(O)c1cnoc1C(=[OH+])Nc1ccno1: O, 861
O=C(O)c1c[nH+]oc1C(=O)Nc1ccno1: N, 803

**COC(=O)C(N)Cc1ccc(Cl)cc1**

COC(=O)C([NH3+])Cc1ccc(Cl)cc1: N, 929
COC(=[OH+])C(N)Cc1ccc(Cl)cc1: O, 881

**CC(=O)OCN(C)[N+](=O)[O-]**

CC(=[OH+])OCN(C)[N+](=O)[O-]: O, 837
CC(=O)OC[NH+](C)[N+](=O)[O-]: N, 818

**C#Cc1cc(N(C)C)cc(F)n1**

C#Cc1cc(N(C)C)cc(F)[nH+]1: N, 962
C#Cc1cc([NH+](C)C)cc(F)n1: N, 879

**C=CC(NC(C)=O)OC=CC(F)F**

C=CC(NC(C)=[OH+])OC=CC(F)F: O, 876